# Bird cut from potassium bromide, K17Br17, heated, 1.5 ps at each temperature, calculated

| temperature (K) | bonds left from before heating | pieces | outcome |
| --- | --- | --- | --- |
| 300 | 100% | 1 | bends but holds |
| 700 | 94% | 1 | bends but holds |
| 1100 | 88% | 1 | bends but holds |
| 1600 | 71% | 1 | rearranges |
| 2200 | 50% | 1 | loses its order |

Relaxed (Å):
Br (-4.27, -2.82, 1.85); Br (-4.64, 0.56, -1.46); K (-3.88, 0.26, 1.66); Br (-3.25, 3.26, 2.22); Br (-5.37, -8.49, 2.69); Br (-1.56, -5.11, -0.37); K (-4.10, -5.96, 1.48); K (-3.02, -2.27, -1.08); K (-2.59, 0.97, -3.75); Br (-0.83, -0.54, 0.77); K (-4.03, 3.63, -0.81); Br (-3.64, 6.72, -0.79); K (-2.79, 6.41, 2.33); K (-2.94, 9.76, -0.45); Br (-2.31, 9.51, 2.57); K (-3.68, -8.13, 5.09); K (0.40, -6.71, 1.53); Br (-1.70, -6.18, 3.77); Br (1.82, -4.00, 1.72); K (-1.16, -3.24, 2.49); Br (-0.88, -1.53, -3.33); K (0.95, -3.28, -1.31); Br (-1.08, 3.14, -2.05); K (-0.51, 6.28, -1.51); Br (0.23, 5.91, 1.54); Br (-0.01, 9.38, -1.37); K (0.62, 9.00, 1.65); K (3.37, -1.20, 1.57); K (1.01, 0.61, -1.76); Br (2.75, 1.90, 0.53); K (-0.15, 2.76, 1.30); Br (3.41, -1.41, -1.74); K (5.47, 0.80, -0.68); Br (6.37, -0.62, 1.80)